## Conformers, calculated (gas phase, atoms numbered as in the SMILES, hydrogens last, ±0.1 kcal/mol)

### O[C@H](F)/C=C/c1ccc(Cl)cc1

conformer: shape, ΔE (kcal/mol)
- 1: H13-O1-C2-F3 75°; O1-C2-C4-C5 121°; C4-C5-C6-C7 -174°, 0.00
- 2: H13-O1-C2-F3 69°; O1-C2-C4-C5 -19°; C4-C5-C6-C7 -13°, 0.14
- 3: H13-O1-C2-F3 -64°; O1-C2-C4-C5 -128°; C4-C5-C6-C7 -6°, 0.38

### O[C@H](F)/C=C/c1ccco1

- 1: H11-O1-C2-F3 77°; O1-C2-C4-C5 123°; C4-C5-C6-C7 -179°, 0.00
- 2: H11-O1-C2-F3 -69°; O1-C2-C4-C5 -8°; C4-C5-C6-C7 -180°, 0.67
- 3: H11-O1-C2-F3 -64°; O1-C2-C4-C5 -127°; C4-C5-C6-C7 -179°, 0.89
- 4: H11-O1-C2-F3 75°; O1-C2-C4-C5 -117°; C4-C5-C6-C7 -180°, 0.90
- 5: H11-O1-C2-F3 76°; O1-C2-C4-C5 120°; C4-C5-C6-C7 2°, 1.60

### OC(O)/C=C/OC(F)(F)F

- 1: H11-O1-C2-O3 -67°; O1-C2-O3-H13 -57°; O1-C2-C4-C5 -124°; C4-C5-O6-C7 -179°; C5-O6-C7-F8 61°, 0.00
- 2: H11-O1-C2-O3 57°; O1-C2-O3-H13 61°; O1-C2-C4-C5 -18°; C4-C5-O6-C7 -175°; C5-O6-C7-F8 -60°, 0.73
- 3: H11-O1-C2-O3 -56°; O1-C2-O3-H13 -68°; O1-C2-C4-C5 -2°; C4-C5-O6-C7 1°; C5-O6-C7-F8 -61°, 1.13
- 4: H11-O1-C2-O3 -64°; O1-C2-O3-H13 -55°; O1-C2-C4-C5 108°; C4-C5-O6-C7 -175°; C5-O6-C7-F8 -61°, 1.55
- 5: H11-O1-C2-O3 -61°; O1-C2-O3-H13 -57°; O1-C2-C4-C5 140°; C4-C5-O6-C7 -1°; C5-O6-C7-F8 -180°, 1.88

### OC(O)/C=C/c1ccc(Cl)cc1

- 1: H13-O1-C2-O3 57°; O1-C2-O3-H15 68°; O1-C2-C4-C5 1°; C4-C5-C6-C7 -172°, 0.00
- 2: H13-O1-C2-O3 -68°; O1-C2-O3-H15 -57°; O1-C2-C4-C5 -126°; C4-C5-C6-C7 -170°, 0.02
- 3: H13-O1-C2-O3 59°; O1-C2-O3-H15 63°; O1-C2-C4-C5 -142°; C4-C5-C6-C7 169°, 0.21
- 4: H13-O1-C2-O3 -65°; O1-C2-O3-H15 -56°; O1-C2-C4-C5 105°; C4-C5-C6-C7 -4°, 1.04
- 5: H13-O1-C2-O3 -66°; O1-C2-O3-H15 86°; O1-C2-C4-C5 8°; C4-C5-C6-C7 10°, 2.52

### OC(O)/C=C\c1ccc(F)cc1

- 1: H13-O1-C2-O3 68°; O1-C2-O3-H15 58°; O1-C2-C4-C5 -89°; C4-C5-C6-C7 -147°, 0.00
- 2: H13-O1-C2-O3 71°; O1-C2-O3-H15 60°; O1-C2-C4-C5 39°; C4-C5-C6-C7 45°, 2.48

### OC(O)/C=C\c1ccco1

- 1: H11-O1-C2-O3 -57°; O1-C2-O3-H13 -71°; O1-C2-C4-C5 -161°; C4-C5-C6-C7 -20°, 0.00
- 2: H11-O1-C2-O3 -58°; O1-C2-O3-H13 -69°; O1-C2-C4-C5 -158°; C4-C5-C6-C7 -179°, 0.97
- 3: H11-O1-C2-O3 -52°; O1-C2-O3-H13 169°; O1-C2-C4-C5 -166°; C4-C5-C6-C7 171°, 1.48
- 4: H11-O1-C2-O3 -56°; O1-C2-O3-H13 -63°; O1-C2-C4-C5 69°; C4-C5-C6-C7 -175°, 2.15
- 5: H11-O1-C2-O3 -70°; O1-C2-O3-H13 70°; O1-C2-C4-C5 -65°; C4-C5-C6-C7 -180°, 2.46